Isomers of C16H20N4 (computed, isolated molecules, 298.15 K, machine-learned potential, ±0.013 eV)

{"isomer": "C[C@@H]1CCCC[C@@H](/N=N/c2ccccc2)c2[nH]ncc21", "relative_enthalpy_ev": 0.029}
{"isomer": "C[C@@H]1CCCC[C@H](/N=N/c2ccccc2)c2[nH]ncc21", "relative_enthalpy_ev": 0.000}